# Computed bond dissociation enthalpies (isolated molecules, 298.15 K, ±0.5 kcal/mol)

## CS(=O)(=O)CC(=O)c1cccc(CN)c1

bond: radicals formed, bond dissociation enthalpy (kcal/mol)
C-S: [CH3] + NCc1cccc(C(=O)C[S](=O)=O)c1, 73.7
C-S: C[S](=O)=O + [CH2]C(=O)c1cccc(CN)c1, 65.3
C-C: [CH2]S(C)(=O)=O + NCc1cccc([C]=O)c1, 85.8
C-C: CS(=O)(=O)C[C]=O + NCc1c[c]ccc1, 101.4
C-C: CS(=O)(=O)CC(=O)c1c[c]ccc1 + [CH2]N, 96.1
C-N: [CH2]c1cccc(C(=O)CS(C)(=O)=O)c1 + [NH2], 73.9
C-H: [CH2]S(=O)(=O)CC(=O)c1cccc(CN)c1 + [H], 104.6
C-H: CS(=O)(=O)[CH]C(=O)c1cccc(CN)c1 + [H], 98.9
C-H: CS(=O)(=O)CC(=O)c1[c]ccc(CN)c1 + [H], 112.4
C-H: CS(=O)(=O)CC(=O)c1c[c]cc(CN)c1 + [H], 112.7
C-H: CS(=O)(=O)CC(=O)c1cc[c]c(CN)c1 + [H], 112.9
C-H: CS(=O)(=O)CC(=O)c1cccc([CH]N)c1 + [H], 79.9
N-H: CS(=O)(=O)CC(=O)c1cccc(C[NH])c1 + [H], 100.1
C-H: CS(=O)(=O)CC(=O)c1[c]c(CN)ccc1 + [H], 111.7

## C=C(C=CC(N)=O)c1ccncc1

C-C: C=[C]c1ccncc1 + [CH]=CC(N)=O, 107.8
C-C: [CH]=CC(=C)c1ccncc1 + N[C]=O, 99.9
C-N: C=C(C=C[C]=O)c1ccncc1 + [NH2], 92.0
C-C: C=[C]C=CC(N)=O + [c]1ccncc1, 101.7
C-H: [CH]=C(C=CC(N)=O)c1ccncc1 + [H], 112.8
C-H: C=C([C]=CC(N)=O)c1ccncc1 + [H], 101.4
C-H: C=C(C=[C]C(N)=O)c1ccncc1 + [H], 111.2
N-H: C=C(C=CC([NH])=O)c1ccncc1 + [H], 111.2
C-H: C=C(C=CC(N)=O)c1[c]cncc1 + [H], 112.6
C-H: C=C(C=CC(N)=O)c1c[c]ncc1 + [H], 107.3

## NC(=O)CCc1cccc(C=O)c1

C-N: [NH2] + O=[C]CCc1cccc(C=O)c1, 99.7
C-C: N[C]=O + [CH2]Cc1cccc(C=O)c1, 89.0
C-C: [CH2]C(N)=O + [CH2]c1cccc(C=O)c1, 75.7
C-C: [CH2]CC(N)=O + O=Cc1c[c]ccc1, 104.5
C-C: NC(=O)CCc1c[c]ccc1 + [CH]=O, 99.5
N-H: [NH]C(=O)CCc1cccc(C=O)c1 + [H], 112.6
C-H: NC(=O)[CH]Cc1cccc(C=O)c1 + [H], 94.7
C-H: NC(=O)C[CH]c1cccc(C=O)c1 + [H], 89.6
C-H: NC(=O)CCc1[c]ccc(C=O)c1 + [H], 112.6
C-H: NC(=O)CCc1c[c]cc(C=O)c1 + [H], 112.8
C-H: NC(=O)CCc1cc[c]c(C=O)c1 + [H], 113.5
C-H: NC(=O)CCc1cccc([C]=O)c1 + [H], 91.0
C-H: NC(=O)CCc1[c]c(C=O)ccc1 + [H], 113.3

## O=Cc1ccncn1

C-C: [CH]=O + [c]1ccncn1, 91.7
C-H: O=[C]c1ccncn1 + [H], 93.9
C-H: O=Cc1[c]cncn1 + [H], 116.1
C-H: O=Cc1c[c]ncn1 + [H], 107.4
C-H: O=Cc1ccn[c]n1 + [H], 109.5

## Cc1ccc(C)c(C(N)=O)c1

C-C: [CH3] + Cc1cc[c]cc1C(N)=O, 103.6
C-C: Cc1cc[c]c(C(N)=O)c1 + [CH3], 100.4
C-C: Cc1[c]cc(C)cc1 + N[C]=O, 99.3
C-N: Cc1ccc(C)c([C]=O)c1 + [NH2], 96.6
C-H: [CH2]c1ccc(C)c(C(N)=O)c1 + [H], 89.5
C-H: Cc1[c]cc(C)c(C(N)=O)c1 + [H], 112.5
C-H: Cc1c[c]c(C)c(C(N)=O)c1 + [H], 112.5
C-H: [CH2]c1ccc(C)cc1C(N)=O + [H], 89.9
N-H: Cc1ccc(C)c(C([NH])=O)c1 + [H], 110.4
C-H: Cc1[c]c(C(N)=O)c(C)cc1 + [H], 110.8

## CC(=O)OC1CC(S)CO1

C-C: [CH3] + O=[C]OC1CC(S)CO1, 93.8
C-O: C[C]=O + [O]C1CC(S)CO1, 97.2
C-O: CC([O])=O + SC1C[CH]OC1, 89.4
C-S: CC(=O)OC1C[CH]CO1 + [SH], 72.3
C-H: [CH2]C(=O)OC1CC(S)CO1 + [H], 98.5
C-H: CC(=O)O[C]1CC(S)CO1 + [H], 98.4
C-H: CC(=O)OC1[CH]C(S)CO1 + [H], 98.3
C-H: CC(=O)OC1C[C](S)CO1 + [H], 92.8
S-H: CC(=O)OC1CC([S])CO1 + [H], 87.5
C-H: CC(=O)OC1CC(S)[CH]O1 + [H], 93.6

## CSC1CCN([N+](=O)[O-])C1

C-S: [CH3] + O=[N+]([O-])N1CCC([S])C1, 74.7
C-S: C[S] + O=[N+]([O-])N1C[CH]CC1, 70.8
C-H: [CH2]SC1CCN([N+](=O)[O-])C1 + [H], 94.3
C-H: CS[C]1CCN([N+](=O)[O-])C1 + [H], 91.7
C-H: CSC1[CH]CN([N+](=O)[O-])C1 + [H], 98.2
C-H: CSC1C[CH]N([N+](=O)[O-])C1 + [H], 92.4
C-H: CSC1[CH]N([N+](=O)[O-])CC1 + [H], 90.5
N-N: CSC1CC[N]C1 + O=[N+][O-], 46.5

## CC(C)N1CCC(C(=O)O)CC1

C-C: [CH3] + C[CH]N1CCC(C(=O)O)CC1, 81.1
C-N: C[CH]C + O=C(O)C1CC[N]CC1, 79.1
C-C: CC(C)N1CC[CH]CC1 + O=[C]O, 92.1
C-O: CC(C)N1CCC([C]=O)CC1 + [OH], 109.1
C-H: [CH2]C(C)N1CCC(C(=O)O)CC1 + [H], 101.5
C-H: C[C](C)N1CCC(C(=O)O)CC1 + [H], 92.4
C-H: CC(C)N1[CH]CC(C(=O)O)CC1 + [H], 90.9
C-H: CC(C)N1C[CH]C(C(=O)O)CC1 + [H], 100.3
C-H: CC(C)N1CC[C](C(=O)O)CC1 + [H], 90.7
O-H: CC(C)N1CCC(C([O])=O)CC1 + [H], 109.0